# Computed electron affinities of radicals (gas phase, 298.15 K, machine-learned potential, ±2 kJ/mol)

| radical | anion | electron affinity (kJ/mol) |
| --- | --- | --- |
| [CH2]S(=O)(=O)c1cccc2ccc(N(C)C)cc12 | [CH2-]S(=O)(=O)c1cccc2ccc(N(C)C)cc12 | 231.2 |
| Cc1ccc(C(=O)[CH]C=O)cc1 | Cc1ccc(C(=O)[CH-]C=O)cc1 | 286.9 |